**Calculated enthalpies of homolysis (gas phase, 298.15 K, machine-learned potential, ±1.9 kJ/mol)**

**CC1C(=O)NC1CF**

bond  radicals formed                           enthalpy of homolysis (kJ/mol)
C-C   [CH3] (methyl radical) + O=C1[CH]C(CF)N1  384.0
C-C   CC1[CH]NC1=O + [CH2]F                     381.5
C-F   [CH2]C1NC(=O)C1C + [F] (fluorine atom)    467.2
C-H   [CH2]C1C(=O)NC1CF + [H] (hydrogen atom)   423.5
C-H   C[C]1C(=O)NC1CF + [H] (hydrogen atom)     407.2
N-H   CC1C(=O)[N]C1CF + [H] (hydrogen atom)     458.0
C-H   CC1[C](CF)NC1=O + [H] (hydrogen atom)     406.3
C-H   CC1C(=O)NC1[CH]F + [H] (hydrogen atom)    417.3

**CC1C(=O)NC1Oc1ccccc1**

bond  radicals formed                                  enthalpy of homolysis (kJ/mol)
C-C   [CH3] (methyl radical) + O=C1[CH]C(Oc2ccccc2)N1  387.9
C-O   CC1[CH]NC1=O + [O]c1ccccc1 (phenoxy radical)     294.5
C-O   CC1C(=O)NC1[O] + [c]1ccccc1 (phenyl radical)     417.3
C-H   [CH2]C1C(=O)NC1Oc1ccccc1 + [H] (hydrogen atom)   424.3
C-H   C[C]1C(=O)NC1Oc1ccccc1 + [H] (hydrogen atom)     408.7
N-H   CC1C(=O)[N]C1Oc1ccccc1 + [H] (hydrogen atom)     458.3
C-H   CC1[C](Oc2ccccc2)NC1=O + [H] (hydrogen atom)     408.4
C-H   CC1C(=O)NC1Oc1[c]cccc1 + [H] (hydrogen atom)     469.0
C-H   CC1C(=O)NC1Oc1c[c]ccc1 + [H] (hydrogen atom)     472.0
C-H   CC1C(=O)NC1Oc1cc[c]cc1 + [H] (hydrogen atom)     476.3

**CC1C(=O)NC1c1ccc(Cl)cc1**

bond  radicals formed                                     enthalpy of homolysis (kJ/mol)
C-C   [CH3] (methyl radical) + O=C1[CH]C(c2ccc(Cl)cc2)N1  383.6
C-C   CC1[CH]NC1=O + Clc1cc[c]cc1                         432.7
C-Cl  CC1C(=O)NC1c1cc[c]cc1 + [Cl] (chlorine atom)        406.1
C-H   [CH2]C1C(=O)NC1c1ccc(Cl)cc1 + [H] (hydrogen atom)   423.6
C-H   C[C]1C(=O)NC1c1ccc(Cl)cc1 + [H] (hydrogen atom)     404.0
N-H   CC1C(=O)[N]C1c1ccc(Cl)cc1 + [H] (hydrogen atom)     455.9
C-H   CC1[C](c2ccc(Cl)cc2)NC1=O + [H] (hydrogen atom)     359.8
C-H   CC1C(=O)NC1c1[c]cc(Cl)cc1 + [H] (hydrogen atom)     472.8
C-H   CC1C(=O)NC1c1c[c]c(Cl)cc1 + [H] (hydrogen atom)     479.2

**CC1CNC1=O**

bond  radicals formed                       enthalpy of homolysis (kJ/mol)
C-C   [CH3] (methyl radical) + O=C1[CH]CN1  381.2
C-H   [CH2]C1CNC1=O + [H] (hydrogen atom)   423.0
C-H   C[C]1CNC1=O + [H] (hydrogen atom)     405.3
C-H   CC1[CH]NC1=O + [H] (hydrogen atom)    410.3
N-H   CC1C[N]C1=O + [H] (hydrogen atom)     452.9

**CC1NC(=O)C1CF**

bond  radicals formed                          enthalpy of homolysis (kJ/mol)
C-C   [CH3] (methyl radical) + O=C1N[CH]C1CF   379.3
C-C   CC1[CH]C(=O)N1 + [CH2]F                  387.6
C-F   [CH2]C1C(=O)NC1C + [F] (fluorine atom)   467.6
C-H   [CH2]C1NC(=O)C1CF + [H] (hydrogen atom)  424.6
C-H   C[C]1NC(=O)C1CF + [H] (hydrogen atom)    407.0
N-H   CC1[N]C(=O)C1CF + [H] (hydrogen atom)    455.6
C-H   CC1NC(=O)[C]1CF + [H] (hydrogen atom)    417.8
C-H   CC1NC(=O)C1[CH]F + [H] (hydrogen atom)   413.4

**CC1NC(=O)C1F**

bond  radicals formed                         enthalpy of homolysis (kJ/mol)
C-C   [CH3] (methyl radical) + O=C1N[CH]C1F   377.0
C-F   CC1[CH]C(=O)N1 + [F] (fluorine atom)    459.8
C-H   [CH2]C1NC(=O)C1F + [H] (hydrogen atom)  424.6
C-H   C[C]1NC(=O)C1F + [H] (hydrogen atom)    406.7
N-H   CC1[N]C(=O)C1F + [H] (hydrogen atom)    455.8
C-H   CC1NC(=O)[C]1F + [H] (hydrogen atom)    414.0